Calculated bond strengths of CC(C)C1CCOCC1 (isolated molecules, 298.15 K, from a machine-learned potential, ±0.5 kcal/mol)

| bond | radicals formed | bond dissociation enthalpy (kcal/mol) |
| --- | --- | --- |
| C-C | [CH3] + C[CH]C1CCOCC1 | 87.5 |
| C-C | C[CH]C + [CH]1CCOCC1 | 86.1 |
| C-H | [CH2]C(C)C1CCOCC1 + [H] | 101.6 |
| C-H | C[C](C)C1CCOCC1 + [H] | 96.9 |
| C-H | CC(C)[C]1CCOCC1 + [H] | 97.4 |
| C-H | CC(C)C1[CH]COCC1 + [H] | 100.3 |
| C-H | CC(C)C1C[CH]OCC1 + [H] | 95.9 |